Electron affinities of radicals, computed (isolated molecules, 298.15 K, machine-learned potential, ±0.4 kcal/mol)

radical	anion	electron affinity (kcal/mol)
[O]CCSCF	[O-]CCSCF	54.9
[O]CCSCc1ccccc1	[O-]CCSCc1ccccc1	54.9
[O]CCSCCl	[O-]CCSCCl	57.4
OCCSC[S]	OCCSC[S-]	61.0